**Computed reaction thermochemistry (isolated molecules, 298.15 K, machine-learned potential, ±3 kJ/mol)**

| reaction | type | heat of reaction (kJ/mol) | Gibbs energy of reaction (kJ/mol) |
| --- | --- | --- | --- |
| CC(C)c1ncccc1[N+](=O)[O-] + C ⇌ CC + CCc1ncccc1[N+](=O)[O-] | exchange of groups with methane | 15.1 | 11.0 |
| CC(C)c1ncccc1[N+](=O)[O-] + ClCl ⇌ CC(CCl)c1ncccc1[N+](=O)[O-] + Cl | chlorination of a saturated carbon | -122.4 | -119.2 |
| OC(OCCn1ncnn1)C1CCCCOC1 + C ⇌ CCOC(O)C1CCCCOC1 + Cn1ncnn1 | exchange of groups with methane | 24.5 | 8.2 |
| OC(OCCn1ncnn1)C1CCCCOC1 + ClCl ⇌ OC(Cl)(OCCn1ncnn1)C1CCCCOC1 + Cl | chlorination of a saturated carbon | -127.9 | -124.7 |
| NCc1ccnc(S)n1 + ClCl ⇌ NCc1nc(S)ncc1Cl + Cl | chlorination of the aromatic ring | -115.0 | -113.5 |